Bond strengths (computed, isolated molecules, 298.15 K, ±0.02 eV)

C=C(C)C1=CC(C#N)C1

bond: radicals formed; bond dissociation enthalpy (eV)
C-C: C=[C]C1=CC(C#N)C1 + methyl radical ([CH3]); 4.387
C-C: C=[C]C + N#CC1C=[C]C1; 5.154
C-C: C=C(C)C1=C[CH]C1 + [C]#N; 4.628
C-H: [CH]=C(C)C1=CC(C#N)C1 + hydrogen atom ([H]); 4.891
C-H: [CH2]C(=C)C1=CC(C#N)C1 + hydrogen atom ([H]); 3.925
C-H: C=C(C)C1=[C]C(C#N)C1 + hydrogen atom ([H]); 4.926
C-H: C=C(C)C1=C[C](C#N)C1 + hydrogen atom ([H]); 3.534
C-H: C=C(C)C1=CC(C#N)[CH]1 + hydrogen atom ([H]); 4.084

C=C(C)C1=CC(C(N)=O)C1

C-C: C=[C]C1=CC(C(N)=O)C1 + methyl radical ([CH3]); 4.364
C-C: C=[C]C + NC(=O)C1C=[C]C1; 5.076
C-C: C=C(C)C1=C[CH]C1 + N[C]=O; 3.198
C-N: C=C(C)C1=CC([C]=O)C1 + amino radical ([NH2]); 4.284
C-H: [CH]=C(C)C1=CC(C(N)=O)C1 + hydrogen atom ([H]); 4.895
C-H: [CH2]C(=C)C1=CC(C(N)=O)C1 + hydrogen atom ([H]); 3.916
C-H: C=C(C)C1=[C]C(C(N)=O)C1 + hydrogen atom ([H]); 4.844
C-H: C=C(C)C1=C[C](C(N)=O)C1 + hydrogen atom ([H]); 3.592
N-H: C=C(C)C1=CC(C([NH])=O)C1 + hydrogen atom ([H]); 4.878
C-H: C=C(C)C1=CC(C(N)=O)[CH]1 + hydrogen atom ([H]); 4.057

C=C(C)C1=CC(CCO)C1

C-C: C=[C]C1=CC(CCO)C1 + methyl radical ([CH3]); 4.346
C-C: C=[C]C + OCCC1C=[C]C1; 5.059
C-C: C=C(C)C1=C[CH]C1 + [CH2]CO; 3.300
C-C: [CH2]C1C=C(C(=C)C)C1 + [CH2]O; 3.724
C-O: [CH2]CC1C=C(C(=C)C)C1 + hydroxyl radical ([OH]); 4.080
C-H: [CH]=C(C)C1=CC(CCO)C1 + hydrogen atom ([H]); 4.891
C-H: [CH2]C(=C)C1=CC(CCO)C1 + hydrogen atom ([H]); 3.916
C-H: C=C(C)C1=[C]C(CCO)C1 + hydrogen atom ([H]); 4.801
C-H: C=C(C)C1=C[C](CCO)C1 + hydrogen atom ([H]); 3.594
C-H: C=C(C)C1=CC([CH]CO)C1 + hydrogen atom ([H]); 4.298
C-H: C=C(C)C1=CC(C[CH]O)C1 + hydrogen atom ([H]); 4.098
O-H: C=C(C)C1=CC(CC[O])C1 + hydrogen atom ([H]); 4.545
C-H: C=C(C)C1=CC(CCO)[CH]1 + hydrogen atom ([H]); 4.033

C=C(C)C1=CC(c2ccccc2)C1

C-C: C=[C]C1=CC(c2ccccc2)C1 + methyl radical ([CH3]); 4.034
C-C: C=[C]C + [C]1=CC(c2ccccc2)C1; 5.085
C-C: C=C(C)C1=C[CH]C1 + phenyl radical ([c]1ccccc1); 3.890
C-H: [CH]=C(C)C1=CC(c2ccccc2)C1 + hydrogen atom ([H]); 4.894
C-H: [CH2]C(=C)C1=CC(c2ccccc2)C1 + hydrogen atom ([H]); 3.917
C-H: C=C(C)C1=[C]C(c2ccccc2)C1 + hydrogen atom ([H]); 4.840
C-H: C=C(C)C1=C[C](c2ccccc2)C1 + hydrogen atom ([H]); 3.355
C-H: C=C(C)C1=CC(c2[c]cccc2)C1 + hydrogen atom ([H]); 4.881
C-H: C=C(C)C1=CC(c2c[c]ccc2)C1 + hydrogen atom ([H]); 4.872
C-H: C=C(C)C1=CC(c2cc[c]cc2)C1 + hydrogen atom ([H]); 4.893
C-H: C=C(C)C1=CC(c2ccccc2)[CH]1 + hydrogen atom ([H]); 4.044

C=C(C)C1C=C(Br)C1

C-C: C=[C]C1C=C(Br)C1 + methyl radical ([CH3]); 4.326
C-C: C=[C]C + BrC1=C[CH]C1; 3.939
C-Br: C=C(C)C1C=[C]C1 + bromine atom ([Br]); 3.636
C-H: [CH]=C(C)C1C=C(Br)C1 + hydrogen atom ([H]); 4.875
C-H: [CH2]C(=C)C1C=C(Br)C1 + hydrogen atom ([H]); 3.854
C-H: C=C(C)[C]1C=C(Br)C1 + hydrogen atom ([H]); 3.558
C-H: C=C(C)C1[C]=C(Br)C1 + hydrogen atom ([H]); 4.945
C-H: C=C(C)C1[CH]C(Br)=C1 + hydrogen atom ([H]); 4.004

C=C(C)C1C=C(OC(F)(F)F)C1

C-C: C=[C]C1C=C(OC(F)(F)F)C1 + methyl radical ([CH3]); 4.331
C-C: C=[C]C + FC(F)(F)OC1=C[CH]C1; 4.033
C-O: C=C(C)C1C=[C]C1 + [O]C(F)(F)F; 4.923
C-O: C=C(C)C1C=C([O])C1 + F[C](F)F; 3.241
C-F: C=C(C)C1C=C(O[C](F)F)C1 + fluorine atom ([F]); 5.540
C-H: [CH]=C(C)C1C=C(OC(F)(F)F)C1 + hydrogen atom ([H]); 4.876
C-H: [CH2]C(=C)C1C=C(OC(F)(F)F)C1 + hydrogen atom ([H]); 3.855
C-H: C=C(C)[C]1C=C(OC(F)(F)F)C1 + hydrogen atom ([H]); 3.557
C-H: C=C(C)C1[C]=C(OC(F)(F)F)C1 + hydrogen atom ([H]); 5.001
C-H: C=C(C)C1[CH]C(OC(F)(F)F)=C1 + hydrogen atom ([H]); 4.005

C=C(C)C1C=CC1

C-C: C=[C]C1C=CC1 + methyl radical ([CH3]); 4.291
C-C: C=[C]C + [CH]1C=CC1; 3.887
C-H: [CH]=C(C)C1C=CC1 + hydrogen atom ([H]); 4.857
C-H: [CH2]C(=C)C1C=CC1 + hydrogen atom ([H]); 3.838
C-H: C=C(C)[C]1C=CC1 + hydrogen atom ([H]); 3.446
C-H: C=C(C)C1[C]=CC1 + hydrogen atom ([H]); 4.818
C-H: C=C(C)C1C=[C]C1 + hydrogen atom ([H]); 4.816
C-H: C=C(C)C1[CH]C=C1 + hydrogen atom ([H]); 3.930

C=CC1C=C(COC)C1

C-C: vinyl radical ([CH]=C) + COCC1=C[CH]C1; 4.007
C-C: C=CC1C=[C]C1 + [CH2]OC; 4.318
C-O: [CH2]C1=CC(C=C)C1 + methoxy radical (C[O]); 3.028
C-O: C=CC1C=C(C[O])C1 + methyl radical ([CH3]); 3.655
C-H: [CH]=CC1C=C(COC)C1 + hydrogen atom ([H]); 4.837
C-H: C=[C]C1C=C(COC)C1 + hydrogen atom ([H]); 4.697
C-H: C=C[C]1C=C(COC)C1 + hydrogen atom ([H]); 3.452
C-H: C=CC1[C]=C(COC)C1 + hydrogen atom ([H]); 4.834
C-H: C=CC1C=C([CH]OC)C1 + hydrogen atom ([H]); 3.526
C-H: [CH2]OCC1=CC(C=C)C1 + hydrogen atom ([H]); 4.171
C-H: C=CC1[CH]C(COC)=C1 + hydrogen atom ([H]); 3.977